## Computed vibrations (gas phase, harmonic)

### C=C[C@H](COC)S/C=C/CCl, C8H13ClOS

Harmonic vibrations (cm^-1): 24, 32, 75, 83, 87, 92, 96, 166, 178, 230, 259, 267, 305, 338, 359, 393, 459, 532, 650, 707, 800, 818, 849, 888, 938, 943, 976, 990, 1012, 1020, 1097, 1116, 1158, 1174, 1178, 1186, 1219, 1242, 1268, 1270, 1299, 1317, 1319, 1343, 1419, 1462, 1481, 1490, 1500, 1512, 1528, 1665, 1688, 2974, 2998, 3019, 3054, 3081, 3089, 3143, 3145, 3150, 3151, 3156, 3177, 3239
Zero-point energy: 5.324 eV
Entropy at 298.15 K (vibrations below 60 cm^-1 counted as 60): 503.3 J/(mol K)
Rotational constants (GHz): 1.744, 0.267, 0.257

### CC(C)(C)c1ccnc(CO)c1, C10H15NO

Harmonic vibrations (cm^-1): 40, 51, 126, 161, 190, 231, 266, 274, 287, 317, 330, 349, 384, 416, 440, 480, 494, 534, 618, 658, 726, 757, 830, 852, 900, 910, 949, 957, 964, 988, 1016, 1042, 1049, 1054, 1119, 1140, 1142, 1218, 1246, 1247, 1265, 1283, 1311, 1333, 1342, 1400, 1402, 1426, 1432, 1487, 1488, 1491, 1494, 1508, 1513, 1514, 1523, 1530, 1605, 1656, 3008, 3031, 3032, 3035, 3036, 3108, 3108, 3112, 3114, 3117, 3120, 3178, 3199, 3201, 3678
Zero-point energy: 6.375 eV
Entropy at 298.15 K (vibrations below 60 cm^-1 counted as 60): 448.2 J/(mol K)
Rotational constants (GHz): 1.970, 0.532, 0.462

### CN(Cc1cccs1)C(=O)Cc1ccco1, C12H13NO2S

Harmonic vibrations (cm^-1): 16, 25, 43, 60, 72, 97, 133, 149, 211, 224, 244, 316, 328, 374, 432, 465, 516, 567, 578, 610, 639, 641, 653, 701, 716, 744, 762, 772, 802, 831, 846, 871, 882, 899, 914, 939, 953, 968, 1025, 1032, 1062, 1096, 1102, 1124, 1152, 1154, 1172, 1207, 1236, 1246, 1269, 1275, 1320, 1342, 1381, 1398, 1426, 1448, 1468, 1476, 1480, 1494, 1500, 1535, 1546, 1576, 1637, 1714, 3030, 3068, 3068, 3095, 3118, 3140, 3169, 3200, 3222, 3247, 3251, 3264, 3293
Zero-point energy: 6.265 eV
Entropy at 298.15 K (vibrations below 60 cm^-1 counted as 60): 518.4 J/(mol K)
Rotational constants (GHz): 0.763, 0.349, 0.302

### CC(=O)N(C)[C@H]1N[C@H]2[C@@H]1CCC[C@H]2B(O)O, C10H19BN2O3

Harmonic vibrations (cm^-1): 25, 28, 63, 70, 99, 128, 145, 148, 164, 190, 218, 240, 255, 276, 305, 346, 382, 425, 454, 484, 506, 536, 556, 577, 598, 600, 632, 686, 694, 766, 809, 829, 851, 859, 892, 948, 957, 964, 981, 1006, 1025, 1031, 1045, 1055, 1058, 1074, 1102, 1111, 1147, 1152, 1168, 1185, 1198, 1210, 1256, 1277, 1292, 1301, 1312, 1331, 1343, 1358, 1368, 1373, 1376, 1388, 1396, 1413, 1416, 1425, 1451, 1469, 1483, 1490, 1496, 1501, 1518, 1520, 1524, 1719, 3019, 3024, 3027, 3033, 3040, 3050, 3051, 3067, 3074, 3077, 3096, 3112, 3121, 3124, 3147, 3172, 3529, 3862, 3865
Zero-point energy: 8.216 eV
Entropy at 298.15 K (vibrations below 60 cm^-1 counted as 60): 539.7 J/(mol K)
Rotational constants (GHz): 0.997, 0.300, 0.277

### CC(=O)N(C)[C@H]1N[C@H]2[C@@H]1CCC[C@@H]2B(O)O, C10H19BN2O3

Harmonic vibrations (cm^-1): 14, 38, 63, 85, 96, 115, 135, 163, 194, 209, 229, 240, 249, 280, 310, 373, 408, 431, 457, 472, 508, 536, 542, 597, 605, 624, 629, 700, 758, 782, 831, 849, 891, 904, 922, 930, 976, 980, 988, 1004, 1025, 1029, 1059, 1063, 1078, 1091, 1121, 1137, 1147, 1154, 1164, 1173, 1191, 1228, 1255, 1264, 1283, 1291, 1314, 1322, 1338, 1350, 1354, 1375, 1377, 1389, 1395, 1401, 1417, 1453, 1455, 1474, 1488, 1496, 1497, 1501, 1506, 1514, 1532, 1734, 2983, 3017, 3031, 3038, 3042, 3051, 3053, 3061, 3077, 3093, 3095, 3112, 3124, 3130, 3161, 3172, 3502, 3651, 3895
Zero-point energy: 8.235 eV
Entropy at 298.15 K (vibrations below 60 cm^-1 counted as 60): 535.0 J/(mol K)
Rotational constants (GHz): 0.912, 0.299, 0.259

### CC(=O)N(C)[C@H]1N[C@@H]2[C@H]1CCC[C@@H]2B(O)O, C10H19BN2O3

Harmonic vibrations (cm^-1): 35, 55, 73, 90, 115, 125, 136, 173, 183, 214, 237, 244, 274, 320, 358, 373, 390, 429, 450, 464, 546, 571, 583, 605, 619, 632, 674, 708, 769, 782, 789, 850, 872, 883, 934, 957, 984, 986, 999, 1016, 1030, 1039, 1057, 1068, 1074, 1100, 1118, 1134, 1148, 1150, 1173, 1178, 1198, 1230, 1256, 1270, 1289, 1301, 1316, 1328, 1334, 1358, 1367, 1371, 1379, 1385, 1402, 1412, 1431, 1443, 1453, 1469, 1490, 1492, 1500, 1507, 1510, 1515, 1538, 1708, 3002, 3021, 3039, 3040, 3043, 3046, 3050, 3061, 3082, 3093, 3105, 3116, 3116, 3121, 3167, 3171, 3431, 3522, 3850
Zero-point energy: 8.251 eV
Entropy at 298.15 K (vibrations below 60 cm^-1 counted as 60): 525.0 J/(mol K)
Rotational constants (GHz): 0.945, 0.370, 0.334